Electron affinities of radicals (computed, gas phase, 298.15 K, from a machine-learned potential, ±2 kJ/mol):

radical,anion,electron affinity (kJ/mol)
C=Cc1coc(C[NH])n1,C=Cc1coc(C[NH-])n1,112
C=Cc1coc([NH])n1,C=Cc1coc([NH-])n1,203